Calculated reaction energies (isolated molecules, 298.15 K, from a machine-learned potential, ±0.7 kcal/mol)

reaction: heat of reaction (kcal/mol)
- C=Cc1cc(NC(C)=O)ccn1 + hydrogen chloride (Cl) → CC(=O)Nc1ccnc(CCCl)c1: -13.6
- C=Cc1cc(NC(C)=O)ccn1 + hydrogen bromide (Br) → CC(=O)Nc1ccnc(CCBr)c1: -15.9
- C=Cc1cc(NC(C)=O)ccn1 + 1,3-butadiene (C=CC=C) → CC(=O)Nc1ccnc(C2CC=CCC2)c1: -38.0